Calculated positions (Å), a relaxed molecule. Atoms in the order of the SMILES, hydrogens last

O=C(O)[C@@H]1C(=O)N[C@@H]1c1ccc(F)cc1

Double bonds: O1=C2, C5=O6
Aromatic bonds: C9:C10, C9:C15, C10:C11, C11:C12, C12:C14, C14:C15

atom x y z
O1 1.536 1.688 1.210
C2 1.084 0.732 1.778
O3 0.171 0.821 2.765
C4 1.407 -0.695 1.461
C5 2.688 -0.912 0.635
O6 3.862 -0.797 0.840
N7 1.961 -1.340 -0.443
C8 0.653 -1.277 0.206
C9 -0.390 -0.437 -0.469
C10 -1.738 -0.722 -0.254
C11 -2.734 0.054 -0.832
C12 -2.355 1.115 -1.633
F13 -3.308 1.868 -2.203
C14 -1.028 1.425 -1.874
C15 -0.044 0.642 -1.281
H16 -0.018 1.761 2.880
H17 1.334 -1.323 2.345
H18 2.252 -1.769 -1.305
H19 0.242 -2.263 0.430
H20 -2.014 -1.561 0.372
H21 -3.781 -0.155 -0.677
H22 -0.779 2.264 -2.505
H23 0.998 0.878 -1.444